Geometry (computed, gas phase, Å, at the energy minimum)

22
C10H9BrO2
H 4.436 0.293 0.176
H -1.182 0.642 1.473
H 3.293 1.748 -1.466
C -2.569 -1.426 0.230
C -0.871 -0.066 -0.533
O -3.170 -2.427 0.477
C 2.634 -0.722 0.756
H -3.571 0.084 1.426
Br -4.143 0.581 -0.936
H 3.132 -1.367 1.466
C 1.355 0.913 -1.086
O -1.349 -1.416 -0.358
H -1.737 1.796 0.243
H 0.693 -1.567 1.122
C 2.727 1.029 -0.892
C 0.616 -0.012 -0.354
C 3.369 0.210 0.029
H 0.857 1.540 -1.815
C -2.982 0.008 0.521
H -1.137 0.248 -1.544
C -1.662 0.743 0.498
C 1.262 -0.832 0.569
SMILES: O=C1O[C@H](c2ccccc2)C[C@H]1Br

22
C10H9BrO2
C 0.935 -0.093 -1.009
C 0.190 0.675 0.057
H 0.022 1.148 3.406
C 0.489 0.534 1.407
H 0.495 -1.136 -2.849
C -1.511 2.298 0.615
C 0.060 -1.034 -1.854
C -0.215 1.268 2.358
C -0.810 1.566 -0.334
H 1.475 0.607 -1.644
H -0.965 -0.688 -1.948
O 1.931 -0.950 -0.428
H -1.043 1.691 -1.384
C -1.215 2.148 1.967
H 1.268 -0.148 1.715
O 2.209 -3.128 0.013
C 1.545 -2.248 -0.441
H -2.284 2.984 0.301
H -1.760 2.716 2.707
Br -1.164 -2.613 0.236
H 0.151 -3.239 -1.759
C 0.195 -2.357 -1.133
SMILES: O=C1O[C@H](c2ccccc2)C[C@@H]1Br

21
C7H12O2
C -0.281 -1.428 0.529
H -2.295 -1.188 -0.001
H 1.190 1.456 1.620
C 0.246 -2.696 -0.075
H 2.731 1.086 0.812
O 1.482 0.235 -1.207
C -0.376 1.615 -0.690
H 1.952 2.677 0.602
C -1.352 -0.696 -0.258
H -1.192 -0.867 -1.324
H -0.437 2.656 -0.370
H 0.839 -3.242 0.651
C 1.783 1.606 0.718
H -0.570 -3.316 -0.447
O 0.117 -1.006 1.595
H -0.575 1.563 -1.760
H -1.311 0.920 1.140
H -2.412 1.175 -0.204
C -1.429 0.790 0.064
H 0.868 -2.421 -0.928
C 1.022 1.082 -0.466
SMILES: CC(=O)CCCC(C)=O

27
C14H12S
H -3.173 -1.684 2.011
C 1.523 -0.486 0.797
C 2.182 2.026 1.773
H 1.260 -1.467 0.420
H 2.149 0.964 -2.144
C -3.730 -2.282 0.014
C -2.008 -0.775 0.366
C -3.003 -1.599 0.950
C 2.022 0.964 2.657
H -0.190 1.861 -1.731
C -0.719 0.169 -3.095
C -1.998 -0.848 -1.007
H -4.539 -2.973 0.179
H 2.142 2.657 -0.277
H 1.574 -1.127 2.844
C 1.423 0.383 -1.569
C 1.677 0.572 -0.099
H 2.443 3.007 2.146
C -1.132 -0.149 -1.901
H -0.808 0.076 -4.161
C 0.018 0.815 -1.957
S -3.214 -1.931 -1.578
H 1.554 -0.666 -1.841
H 2.157 1.115 3.718
C 2.012 1.828 0.407
H -1.315 -0.157 0.916
C 1.694 -0.294 2.164
SMILES: C1=C(c2cccs2)[C@H]1Cc1ccccc1

29
C12H15NO
C 0.505 -0.603 1.760
H -0.217 -0.334 -2.462
C -1.276 -0.576 -2.365
C -1.850 1.651 -1.321
C -2.152 -0.984 1.077
H -3.194 -1.143 0.835
H 3.381 2.020 -0.007
H -1.358 -1.657 -2.266
O 3.757 0.473 -1.224
H -2.975 -0.147 -1.162
C 2.179 0.366 0.604
C 1.898 -0.264 1.783
C 3.452 0.937 0.087
H -2.342 -1.926 3.001
H -2.327 1.963 -2.251
H 4.255 0.712 0.792
C -1.350 -0.338 0.147
C -0.343 -1.248 2.670
H 2.601 -0.457 2.576
H -1.766 -0.276 -3.292
H 3.814 -0.485 -1.186
C -0.009 -0.157 0.522
H 1.018 0.765 -1.103
H 0.032 -1.592 3.624
H -0.821 2.011 -1.340
C -1.665 -1.432 2.318
H -2.355 2.145 -0.492
N 1.030 0.446 -0.152
C -1.919 0.131 -1.171
SMILES: CC(C)c1cccc2cc(CO)[nH]c12

31
C11H11Cl3N3O2P
P -2.059 0.723 0.519
C -0.283 -1.496 -1.333
C -2.291 -1.082 0.733
H -0.795 2.154 2.007
H 2.064 -0.697 0.347
C 1.443 1.042 1.210
N 0.620 -2.035 -0.617
H 1.114 -3.700 0.065
N 2.365 0.223 0.633
H -0.194 -1.223 3.261
O 1.504 2.258 1.156
H -1.396 -1.645 0.987
C -0.626 2.262 -1.285
H -2.762 -1.510 -0.151
C -0.196 -0.044 -1.626
Cl 1.361 -0.853 -3.692
Cl 1.659 2.216 -4.351
C 0.345 0.361 1.978
N 0.120 2.629 -2.306
O 0.371 -3.399 -0.464
H 3.038 0.687 0.047
Cl -1.344 3.569 -0.420
C -0.963 1.078 1.983
C 0.576 -0.772 2.649
C 0.581 0.336 -2.727
C 0.709 1.690 -3.021
H 1.548 -1.244 2.635
H -1.559 0.801 2.854
H -1.086 -2.094 -1.755
C -0.857 0.936 -0.867
H -3.009 -1.173 1.550
SMILES: C=C(C[P@](C)c1c(Cl)nc(Cl)c(Cl)c1/C=N/O)C(N)=O